# Reaction energies (computed, isolated molecules, 298.15 K, machine-learned potential, ±4 kJ/mol)

| reaction | heat of reaction (kJ/mol) | Gibbs energy of reaction (kJ/mol) |
| --- | --- | --- |
| CC(=O)CC(=O)Nc1cccc(C(F)(F)F)c1 + ClCl ⇌ CC(=O)CC(=O)Nc1cccc(C(F)(F)F)c1Cl + Cl | -108.2 | -103.9 |
| CC(=O)CC(=O)Nc1cccc(C(F)(F)F)c1 + O ⇌ CC(O)(O)CC(=O)Nc1cccc(C(F)(F)F)c1 | -29.2 | 23.3 |
| CC(=O)CC(=O)Nc1cccc(C(F)(F)F)c1 + CN ⇌ CN=C(C)CC(=O)Nc1cccc(C(F)(F)F)c1 + O | -4.5 | -0.5 |
| CC(=O)CC(=O)Nc1cccc(C(F)(F)F)c1 + ClCl ⇌ CC(=O)CC(=O)Nc1cc(Cl)cc(C(F)(F)F)c1 + Cl | -119.2 | -116.7 |
| CC(=O)CC(=O)Nc1cccc(CN)c1 + ClCl ⇌ CC(=O)CC(=O)Nc1cc(CN)ccc1Cl + Cl | -123.6 | -120.6 |
| CC(=O)CC(=O)Nc1cccc(CN)c1 + CN ⇌ CN=C(C)CC(=O)Nc1cccc(CN)c1 + O | -4.3 | -0.9 |
| CC(=O)CC(=O)Nc1cccc(CN)c1 + O[N+](=O)[O-] ⇌ CC(=O)CC(=O)Nc1cc(CN)ccc1[N+](=O)[O-] + O | -117.7 | -110.6 |
| CC(=O)CC(=O)Nc1cccc(CN)c1 + O ⇌ CC(=O)CC(=O)O + NCc1cccc(N)c1 | 20.6 | 11.7 |
| CC(=O)CC(=O)Nc1cccc(Cl)c1 + C#N ⇌ CC(O)(C#N)CC(=O)Nc1cccc(Cl)c1 | -46.7 | 4.7 |
| CC(=O)CC(=O)Nc1cccc(Cl)c1 + CO ⇌ COC(C)(O)CC(=O)Nc1cccc(Cl)c1 | -44.7 | 14.7 |
| CC(=O)CC(=O)Nc1cccc(Cl)c1 + [H][H] ⇌ CC(O)CC(=O)Nc1cccc(Cl)c1 | -62.8 | -23.9 |
| CC(=O)CC(=O)Nc1cccc(Cl)c1 + CN ⇌ CN=C(C)CC(=O)Nc1cccc(Cl)c1 + O | -7.8 | -3.3 |
| CC(=O)CC(=O)Nc1cccc(N(C)C)c1 + ClCl ⇌ CC(=O)C(Cl)C(=O)Nc1cccc(N(C)C)c1 + Cl | -103.4 | -99.7 |
| CC(=O)CC(=O)Nc1cccc(N(C)C)c1 + ClCl ⇌ CN(C)c1cccc(NC(=O)CC(=O)CCl)c1 + Cl | -99.6 | -96.0 |
| CC(=O)CC(=O)Nc1cccc(N(C)C)c1 + C ⇌ CCC(C)=O + CN(C)c1cccc(NC=O)c1 | 37.5 | 23.9 |
| CC(=O)CC(=O)Nc1cccc(N(C)C)c1 + NO ⇌ CC(CC(=O)Nc1cccc(N(C)C)c1)=NO + O | -49.3 | -40.1 |
| CC(=O)CC(=O)Nc1cccc(S(C)(=O)=O)c1 + NO ⇌ CC(CC(=O)Nc1cccc(S(C)(=O)=O)c1)=NO + O | -50.0 | -40.7 |
| CC(=O)CC(=O)Nc1cccc(S(C)(=O)=O)c1 + O ⇌ CC(O)(O)CC(=O)Nc1cccc(S(C)(=O)=O)c1 | -29.0 | 23.3 |
| CC(=O)CC(=O)Nc1cccc(S(C)(=O)=O)c1 + O ⇌ CC(=O)CC(=O)O + CS(=O)(=O)c1cccc(N)c1 | 18.4 | 8.9 |
| CC(=O)CC(=O)Nc1cccc(S(C)(=O)=O)c1 + ClCl ⇌ CC(=O)CC(=O)Nc1ccc(Cl)c(S(C)(=O)=O)c1 + Cl | -107.3 | -104.0 |
| CC(=O)CC(=O)Nc1cccc(S)c1 + NO ⇌ CC(CC(=O)Nc1cccc(S)c1)=NO + O | -48.6 | -39.4 |
| CC(=O)CC(=O)Nc1cccc(S)c1 + O ⇌ CC(O)(O)CC(=O)Nc1cccc(S)c1 | -28.2 | 22.8 |
| CC(=O)CC(=O)Nc1cccc(S)c1 + O[N+](=O)[O-] ⇌ CC(=O)CC(=O)Nc1cc(S)cc([N+](=O)[O-])c1 + O | -125.2 | -118.6 |
| CC(=O)CC(=O)Nc1cccc(S)c1 + ClCl ⇌ CC(=O)C(Cl)C(=O)Nc1cccc(S)c1 + Cl | -100.8 | -97.4 |
| CC(=O)NCC(=O)Nc1cccc(Br)c1 + O ⇌ CC(=O)O + NCC(=O)Nc1cccc(Br)c1 | 23.7 | 14.7 |
| CC(=O)NCC(=O)Nc1cccc(Br)c1 + Cl ⇌ CC(=O)NCC(=O)Nc1cccc(Cl)c1 + Br | 4.6 | 4.2 |
| CC(=O)NCC(=O)Nc1cccc(Br)c1 + O[N+](=O)[O-] ⇌ CC(=O)NCC(=O)Nc1cc(Br)ccc1[N+](=O)[O-] + O | -114.8 | -109.2 |
| CC(=O)NCC(=O)Nc1cccc(Br)c1 + O[N+](=O)[O-] ⇌ CC(=O)NCC(=O)Nc1ccc([N+](=O)[O-])c(Br)c1 + O | -101.1 | -94.2 |
| CC(=O)NCC(=O)Nc1cccc(C(C)=O)c1 + O ⇌ CC(=O)NCC(=O)Nc1cccc(C(C)(O)O)c1 | -9.7 | 39.8 |
| CC(=O)NCC(=O)Nc1cccc(C(C)=O)c1 + ClCl ⇌ CC(=O)NCC(=O)Nc1cc(C(C)=O)ccc1Cl + Cl | -120.8 | -118.0 |
| CC(=O)NCC(=O)Nc1cccc(C(C)=O)c1 + ClCl ⇌ CC(=O)NCC(=O)Nc1cc(Cl)cc(C(C)=O)c1 + Cl | -121.3 | -118.5 |
| CC(=O)NCC(=O)Nc1cccc(C(C)=O)c1 + NO ⇌ CC(=O)NCC(=O)Nc1cccc(C(C)=NO)c1 + O | -39.1 | -33.0 |